**Computed bond dissociation enthalpy by substituent (isolated molecules, 298.15 K, ±0.5 kcal/mol)**

substituent,molecule,product,bond dissociation enthalpy (kcal/mol)
dimethylamino,CSc1cncc(N(C)C)c1,CSc1[c]c(N(C)C)cnc1 + [H],109.8
acetoxy,CSc1cncc(OC(C)=O)c1,CSc1[c]c(OC(C)=O)cnc1 + [H],111.4
ethyl,CCc1cncc(SC)c1,CCc1[c]c(SC)cnc1 + [H],111.4
phenyl,CSc1cncc(-c2ccccc2)c1,CSc1[c]c(-c2ccccc2)cnc1 + [H],111.6
H,3-methylthiopyridine (CSc1cccnc1),CSc1[c]ccnc1 + [H],111.6
acetamido,CSc1cncc(NC(C)=O)c1,CSc1[c]c(NC(C)=O)cnc1 + [H],111.9
benzyl,CSc1cncc(Cc2ccccc2)c1,CSc1[c]c(Cc2ccccc2)cnc1 + [H],111.9
methoxy,COc1cncc(SC)c1,COc1[c]c(SC)cnc1 + [H],112.2
methylthio,CSc1cncc(SC)c1,CSc1[c]c(SC)cnc1 + [H],112.2
hydroxymethyl,CSc1cncc(CO)c1,CSc1[c]c(CO)cnc1 + [H],112.3
amino,CSc1cncc(N)c1,CSc1[c]c(N)cnc1 + [H],112.4
ethynyl,C#Cc1cncc(SC)c1,C#Cc1[c]c(SC)cnc1 + [H],112.7
bromo,CSc1cncc(Br)c1,CSc1[c]c(Br)cnc1 + [H],112.8
hydroxy,CSc1cncc(O)c1,CSc1[c]c(O)cnc1 + [H],113.2
carboxy,CSc1cncc(C(=O)O)c1,CSc1[c]c(C(=O)O)cnc1 + [H],113.3
cyano,CSc1cncc(C#N)c1,CSc1[c]c(C#N)cnc1 + [H],113.5
chloro,CSc1cncc(Cl)c1,CSc1[c]c(Cl)cnc1 + [H],113.5
formyl,CSc1cncc(C=O)c1,CSc1[c]c(C=O)cnc1 + [H],114.0
fluoro,CSc1cncc(F)c1,CSc1[c]c(F)cnc1 + [H],114.4
nitro,CSc1cncc([N+](=O)[O-])c1,CSc1[c]c([N+](=O)[O-])cnc1 + [H],114.8

substituent,molecule,product,bond dissociation enthalpy (kcal/mol)
ethynyl,C#CCOC(=O)COC(C)=O,C#C[CH2] + CC(=O)OCC([O])=O,76.4
cyano,CC(=O)OCC(=O)OCC#N,CC(=O)OCC([O])=O + [CH2]C#N,78.2
phenyl,CC(=O)OCC(=O)OCc1ccccc1,CC(=O)OCC([O])=O + [CH2]c1ccccc1,78.7
formyl,CC(=O)OCC(=O)OCC=O,CC(=O)OCC([O])=O + [CH2]C=O,82.1
methylthio,CSCOC(=O)COC(C)=O,[CH2]SC + CC(=O)OCC([O])=O,83.5
acetyl,CC(=O)COC(=O)COC(C)=O,[CH2]C(C)=O + CC(=O)OCC([O])=O,84.6
mercapto,CC(=O)OCC(=O)OCS,CC(=O)OCC([O])=O + [CH2]S,85.2
chloro,CC(=O)OCC(=O)OCCl,CC(=O)OCC([O])=O + [CH2]Cl,86.3
dimethylamino,CC(=O)OCC(=O)OCN(C)C,CC(=O)OCC([O])=O + [CH2]N(C)C,88.4
bromo,CC(=O)OCC(=O)OCBr,CC(=O)OCC([O])=O + [CH2]Br,88.5
nitro,CC(=O)OCC(=O)OC[N+](=O)[O-],CC(=O)OCC([O])=O + [CH2][N+](=O)[O-],89.3
amino,CC(=O)OCC(=O)OCN,CC(=O)OCC([O])=O + [CH2]N,89.4
trifluoromethyl,CC(=O)OCC(=O)OCC(F)(F)F,CC(=O)OCC([O])=O + [CH2]C(F)(F)F,89.5
H,COC(=O)COC(C)=O,[CH3] + CC(=O)OCC([O])=O,89.7
acetamido,CC(=O)NCOC(=O)COC(C)=O,[CH2]NC(C)=O + CC(=O)OCC([O])=O,90.4
fluoromethyl,CC(=O)OCC(=O)OCCF,CC(=O)OCC([O])=O + [CH2]CF,91.2
acetoxy,CC(=O)OCOC(=O)COC(C)=O,[CH2]OC(C)=O + CC(=O)OCC([O])=O,91.2
isopropyl,CC(=O)OCC(=O)OCC(C)C,CC(=O)OCC([O])=O + [CH2]C(C)C,92.3
benzyl,CC(=O)OCC(=O)OCCc1ccccc1,CC(=O)OCC([O])=O + [CH2]Cc1ccccc1,93.2
2-hydroxyethyl,CC(=O)OCC(=O)OCCCO,CC(=O)OCC([O])=O + [CH2]CCO,94.8